Conformers of CC(F)(F)[C@H]1CC[C@H](S)[C@H]1C(=O)O (calculated, gas phase, atoms numbered as in the SMILES, hydrogens last, ±0.004 eV)

conformer: shape, relative energy (eV)
1: C1-C2-C5-C6 -180°; C7-C8-S9-H23 178°; C8-C10-C11-O12 32°; C10-C11-O13-H25 -178°, 0.000
2: C1-C2-C5-C6 62°; C7-C8-S9-H23 -179°; C8-C10-C11-O12 37°; C10-C11-O13-H25 -178°, 0.021
3: C1-C2-C5-C6 -177°; C7-C8-S9-H23 179°; C8-C10-C11-O12 -140°; C10-C11-O13-H25 178°, 0.025
4: C1-C2-C5-C6 179°; C7-C8-S9-H23 54°; C8-C10-C11-O12 32°; C10-C11-O13-H25 -177°, 0.036
5: C1-C2-C5-C6 -61°; C7-C8-S9-H23 -48°; C8-C10-C11-O12 29°; C10-C11-O13-H25 -178°, 0.037